## Calculated electron affinities of radicals (isolated molecules, 298.15 K, ±0.02 eV)

| radical | anion | electron affinity (eV) |
| --- | --- | --- |
| [CH2]C(=O)NBCCC | [CH2-]C(=O)NBCCC | 1.958 |
| CC(C)CB[S] | CC(C)CB[S-] | 2.537 |
| CCCB[N]C(C)=O | CCCB[N-]C(C)=O | 2.918 |
| CN(C)BCB([O])O | CN(C)BCB([O-])O | 3.026 |
| COCB[CH]C=O | COCB[CH-]C=O | 3.035 |